Conformers (computed, gas phase, atoms numbered as in the SMILES, hydrogens last, ±0.1 kcal/mol)

NC[C@@H]1CCC[C@@H]1N:

conformer	shape	relative energy (kcal/mol)
1	H9-N1-C2-C3 176°; N1-C2-C3-C4 172°; C6-C7-N8-H21 175°	0.00
2	H9-N1-C2-C3 170°; N1-C2-C3-C4 175°; C6-C7-N8-H21 -57°	0.86
3	H9-N1-C2-C3 75°; N1-C2-C3-C4 61°; C6-C7-N8-H21 60°	1.06
4	H9-N1-C2-C3 54°; N1-C2-C3-C4 174°; C6-C7-N8-H21 59°	1.32
5	H9-N1-C2-C3 -63°; N1-C2-C3-C4 -64°; C6-C7-N8-H21 178°	1.80

NC[C@@H]1CCC[C@H]1N:

conformer	shape	relative energy (kcal/mol)
1	H9-N1-C2-C3 179°; N1-C2-C3-C4 -179°; C6-C7-N8-H21 177°; hydrogen bond N8-H···N1 2.30 Å	0.00
2	H9-N1-C2-C3 -46°; N1-C2-C3-C4 -173°; C6-C7-N8-H21 -62°	0.94
3	H9-N1-C2-C3 56°; N1-C2-C3-C4 -64°; C6-C7-N8-H21 -66°	1.66
4	H9-N1-C2-C3 65°; N1-C2-C3-C4 -63°; C6-C7-N8-H21 -178°	1.74
5	H9-N1-C2-C3 -55°; N1-C2-C3-C4 65°; C6-C7-N8-H21 56°	1.80

NC[C@@H]1CCC[C@H]1O:

conformer	shape	relative energy (kcal/mol)
1	H9-N1-C2-C3 71°; N1-C2-C3-C4 177°; C6-C7-O8-H21 166°; hydrogen bond O8-H···N1 2.08 Å	0.00
2	H9-N1-C2-C3 -180°; N1-C2-C3-C4 -173°; C6-C7-O8-H21 63°	2.80
3	H9-N1-C2-C3 -55°; N1-C2-C3-C4 -168°; C6-C7-O8-H21 -61°; hydrogen bond N1-H···O8 2.26 Å	3.41
4	H9-N1-C2-C3 -180°; N1-C2-C3-C4 176°; C6-C7-O8-H21 -64°	3.50
5	H9-N1-C2-C3 -73°; N1-C2-C3-C4 57°; C6-C7-O8-H21 -74°	3.75

NC[C@@H]1CCC[C@@H]1O[N+](=O)[O-]:

conformer	shape	relative energy (kcal/mol)
1	H12-N1-C2-C3 -169°; N1-C2-C3-C4 -180°; C6-C7-O8-N9 80°; C7-O8-N9-O10 2°	0.00
2	H12-N1-C2-C3 -176°; N1-C2-C3-C4 -67°; C6-C7-O8-N9 78°; C7-O8-N9-O10 5°	0.63
3	H12-N1-C2-C3 55°; N1-C2-C3-C4 179°; C6-C7-O8-N9 77°; C7-O8-N9-O10 6°	0.68
4	H12-N1-C2-C3 -174°; N1-C2-C3-C4 -63°; C6-C7-O8-N9 159°; C7-O8-N9-O10 175°	1.08
5	H12-N1-C2-C3 61°; N1-C2-C3-C4 -64°; C6-C7-O8-N9 78°; C7-O8-N9-O10 5°	1.11

NC[C@@H]1CCC[C@@H]1S:

conformer	shape	relative energy (kcal/mol)
1	H9-N1-C2-C3 61°; N1-C2-C3-C4 174°; C6-C7-S8-H21 177°	0.00
2	H9-N1-C2-C3 166°; N1-C2-C3-C4 177°; C6-C7-S8-H21 -63°	0.40
3	H9-N1-C2-C3 -64°; N1-C2-C3-C4 178°; C6-C7-S8-H21 59°	0.79
4	H9-N1-C2-C3 72°; N1-C2-C3-C4 -177°; C6-C7-S8-H21 -45°	1.21
5	H9-N1-C2-C3 -57°; N1-C2-C3-C4 -64°; C6-C7-S8-H21 -180°	1.65

O=C(O)[C@@H]1CCC[C@H]1C(=O)O:

conformer	shape	relative energy (kcal/mol)
1	O1-C2-O3-H12 -1°; O1-C2-C4-C5 103°; C7-C8-C9-O10 112°; C8-C9-O11-H21 178°	0.00
2	O1-C2-O3-H12 178°; O1-C2-C4-C5 6°; C7-C8-C9-O10 149°; C8-C9-O11-H21 -177°; hydrogen bond O3-H···O10 1.87 Å	0.45
3	O1-C2-O3-H12 0°; O1-C2-C4-C5 -2°; C7-C8-C9-O10 94°; C8-C9-O11-H21 177°	0.57
4	O1-C2-O3-H12 -1°; O1-C2-C4-C5 97°; C7-C8-C9-O10 -107°; C8-C9-O11-H21 -178°	1.50